Reaction enthalpies from bond strengths, computed (isolated molecules, 298.15 K, bond dissociation enthalpies in kJ/mol, from a machine-learned potential, ±3 kJ/mol):

NCC(CCl)c1ccc(C(F)(F)F)cc1 + chloromethane, CCl → CC(CN)c1ccc(C(F)(F)F)cc1 + dichloromethane, ClCCl
Broken: C-C in NCC(CCl)c1ccc(C(F)(F)F)cc1 321.0, C-Cl in chloromethane, CCl 349.7
Formed: C-C in CC(CN)c1ccc(C(F)(F)F)cc1 328.2, C-Cl in dichloromethane, ClCCl 329.8
ΔH = 670.7 - 658.0 = 12.7 kJ/mol